Acidities, calculated (gas phase, 298.15 K, ±0.5 kcal/mol)

C=C(C)CC(O)C(O)[Si](C)(C)C

ion formed: atom; deprotonation enthalpy (kcal/mol)
C=C(C)CC([O-])C(O)[Si](C)(C)C: O; 358.0
C=C(C)CC(O)C([O-])[Si](C)(C)C: O; 358.1

O=CC1CCCC(O)N1

O=C[C-]1CCCC(O)N1: C; 356.2
O=CC1CCCC([O-])N1: O; 365.4
O=CC1CCCC(O)[N-]1: N; 370.9